**Enthalpies of homolysis (computed, gas phase, 298.15 K, machine-learned potential, ±2 kJ/mol)**

**CC(C)(C)c1ccc(Sc2cscn2)cc1**

bond: radicals formed | enthalpy of homolysis (kJ/mol)
- C-C: methyl radical, [CH3] + C[C](C)c1ccc(Sc2cscn2)cc1 | 316.2
- C-C: tert-butyl radical, C[C](C)C + [c]1ccc(Sc2cscn2)cc1 | 413.9
- C-S: CC(C)(C)c1cc[c]cc1 + [S]c1cscn1 | 340.8
- C-S: CC(C)(C)c1ccc([S])cc1 + [c]1cscn1 | 342.1
- C-H: [CH2]C(C)(C)c1ccc(Sc2cscn2)cc1 + hydrogen atom, [H] | 427.4
- C-H: CC(C)(C)c1[c]cc(Sc2cscn2)cc1 + hydrogen atom, [H] | 465.9
- C-H: CC(C)(C)c1c[c]c(Sc2cscn2)cc1 + hydrogen atom, [H] | 474.8
- C-H: CC(C)(C)c1ccc(Sc2[c]scn2)cc1 + hydrogen atom, [H] | 501.1
- C-H: CC(C)(C)c1ccc(Sc2cs[c]n2)cc1 + hydrogen atom, [H] | 467.4

**CCc1csc(-c2ccccc2)n1**

- C-C: methyl radical, [CH3] + [CH2]c1csc(-c2ccccc2)n1 | 328.4
- C-C: ethyl radical, [CH2]C + [c]1csc(-c2ccccc2)n1 | 443.0
- C-C: CCc1cs[c]n1 + phenyl radical, [c]1ccccc1 | 498.6
- C-H: [CH2]Cc1csc(-c2ccccc2)n1 + hydrogen atom, [H] | 426.5
- C-H: C[CH]c1csc(-c2ccccc2)n1 + hydrogen atom, [H] | 368.1
- C-H: CCc1[c]sc(-c2ccccc2)n1 + hydrogen atom, [H] | 495.1
- C-H: CCc1csc(-c2[c]cccc2)n1 + hydrogen atom, [H] | 470.5
- C-H: CCc1csc(-c2c[c]ccc2)n1 + hydrogen atom, [H] | 472.4
- C-H: CCc1csc(-c2cc[c]cc2)n1 + hydrogen atom, [H] | 472.8

**NC1CC(=O)N(F)C1**

- C-N: amino radical, [NH2] + O=C1C[CH]CN1F | 358.3
- F-N: NC1C[N]C(=O)C1 + fluorine atom, [F] | 292.2
- N-H: [NH]C1CC(=O)N(F)C1 + hydrogen atom, [H] | 424.5
- C-H: N[C]1CC(=O)N(F)C1 + hydrogen atom, [H] | 383.0
- C-H: NC1[CH]C(=O)N(F)C1 + hydrogen atom, [H] | 398.9
- C-H: NC1[CH]N(F)C(=O)C1 + hydrogen atom, [H] | 399.6